# Calculated proton affinities (gas phase, 298.15 K, ±0.5 kcal/mol)

## O=C(O)c1csc(C2CC2)n1

| ion formed | atom | proton affinity (kcal/mol) |
| --- | --- | --- |
| O=C(O)c1csc(C2CC2)[nH+]1 | N | 219.9 |
| OC(=[OH+])c1csc(C2CC2)n1 | O | 205.5 |
| O=C([OH2+])c1csc(C2CC2)n1 | O | 185.4 |

## N#CC=CC=CCl

| ion formed | atom | proton affinity (kcal/mol) |
| --- | --- | --- |
| [NH+]#CC=CC=CCl | N | 192.9 |

## CC(=O)OCNC(=O)C(N)C=O

| ion formed | atom | proton affinity (kcal/mol) |
| --- | --- | --- |
| CC(=O)OCNC(=O)C([NH3+])C=O | N | 218.2 |
| CC(=O)OCNC(=[OH+])C(N)C=O | O | 215.7 |